## Conformers (computed, isolated molecules, atoms numbered as in the SMILES, hydrogens last, from a machine-learned potential, ±0.4 kJ/mol)

### COC(=O)[C@H]1CCC=C[C@H]1C#N

| conformer | shape | relative energy (kJ/mol) |
| --- | --- | --- |
| 1 | C1-O2-C3-O4 -3°; O2-C3-C5-C6 -172° | 0.00 |
| 2 | C1-O2-C3-O4 2°; O2-C3-C5-C6 0° | 2.96 |
| 3 | C1-O2-C3-O4 2°; O2-C3-C5-C6 -112° | 9.65 |
| 4 | C1-O2-C3-O4 -4°; O2-C3-C5-C6 133° | 10.16 |

### COC(=O)[C@H]1CCC=C[C@@H]1C#N

| conformer | shape | relative energy (kJ/mol) |
| --- | --- | --- |
| 1 | C1-O2-C3-O4 0°; O2-C3-C5-C6 88° | 0.00 |
| 2 | C1-O2-C3-O4 2°; O2-C3-C5-C6 -98° | 4.15 |

### COC(=O)[C@H]1CCC=C[C@H]1C(C)(C)C

| conformer | shape | relative energy (kJ/mol) |
| --- | --- | --- |
| 1 | C1-O2-C3-O4 -1°; O2-C3-C5-C6 125°; C9-C10-C11-C12 179° | 0.00 |
| 2 | C1-O2-C3-O4 -3°; O2-C3-C5-C6 160°; C9-C10-C11-C12 -165° | 0.26 |
| 3 | C1-O2-C3-O4 2°; O2-C3-C5-C6 -61°; C9-C10-C11-C12 -64° | 1.65 |

### COC(=O)[C@H]1CCC=C[C@@H]1C(C)(C)C

| conformer | shape | relative energy (kJ/mol) |
| --- | --- | --- |
| 1 | C1-O2-C3-O4 -1°; O2-C3-C5-C6 96°; C9-C10-C11-C12 -54° | 0.00 |
| 2 | C1-O2-C3-O4 1°; O2-C3-C5-C6 -80°; C9-C10-C11-C12 -176° | 4.21 |
| 3 | C1-O2-C3-O4 0°; O2-C3-C5-C6 49°; C9-C10-C11-C12 165° | 6.69 |
| 4 | C1-O2-C3-O4 -1°; O2-C3-C5-C6 179°; C9-C10-C11-C12 165° | 7.01 |